# Computed conformers (isolated molecules, atoms numbered as in the SMILES, hydrogens last, ±0.4 kJ/mol)

## O/N=C/[C@@H]1CCN(CO[C@@H]2[C@@H]3CCCC[C@H]3N[C@@H]2Cl)C1

conformer	shape	energy above the lowest (kJ/mol)
1	H21-O1-N2-C3 -180°; N2-C3-C4-C5 -121°; C6-N7-C8-O9 62°; N7-C8-O9-C10 -176°; C8-O9-C10-C11 -109°; C10 on C11 equatorial; N17 on C16 equatorial	0.0
2	H21-O1-N2-C3 -179°; N2-C3-C4-C5 -9°; C6-N7-C8-O9 66°; N7-C8-O9-C10 -106°; C8-O9-C10-C11 -99°; C10 on C11 equatorial; N17 on C16 equatorial	5.3
3	H21-O1-N2-C3 179°; N2-C3-C4-C5 123°; C6-N7-C8-O9 70°; N7-C8-O9-C10 -174°; C8-O9-C10-C11 -143°; C10 on C11 equatorial; N17 on C16 equatorial	10.6
4	H21-O1-N2-C3 180°; N2-C3-C4-C5 -124°; C6-N7-C8-O9 59°; N7-C8-O9-C10 175°; C8-O9-C10-C11 53°; C10 on C11 equatorial; N17 on C16 equatorial	13.7

## O/N=C/[C@@H]1CCN(CO[C@@H]2[C@H]3CCCC[C@H]3N[C@@H]2Cl)C1

conformer	shape	energy above the lowest (kJ/mol)
1	H21-O1-N2-C3 -180°; N2-C3-C4-C5 -119°; C6-N7-C8-O9 63°; N7-C8-O9-C10 179°; C8-O9-C10-C11 -175°	0.0
2	H21-O1-N2-C3 -180°; N2-C3-C4-C5 -120°; C6-N7-C8-O9 -177°; N7-C8-O9-C10 59°; C8-O9-C10-C11 179°	1.2
3	H21-O1-N2-C3 180°; N2-C3-C4-C5 -2°; C6-N7-C8-O9 169°; N7-C8-O9-C10 -72°; C8-O9-C10-C11 -156°	1.8
4	H21-O1-N2-C3 179°; N2-C3-C4-C5 0°; C6-N7-C8-O9 66°; N7-C8-O9-C10 178°; C8-O9-C10-C11 -175°	4.3
5	H21-O1-N2-C3 179°; N2-C3-C4-C5 -2°; C6-N7-C8-O9 174°; N7-C8-O9-C10 -70°; C8-O9-C10-C11 -92°; C10 on C11 equatorial; N17 on C16 axial	19.0

## O/N=C/[C@@H]1CCN(CO[C@H]2[C@H]3CCCC[C@@H]3N[C@@H]2Cl)C1

conformer	shape	energy above the lowest (kJ/mol)
1	H21-O1-N2-C3 -179°; N2-C3-C4-C5 -124°; C6-N7-C8-O9 -168°; N7-C8-O9-C10 69°; C8-O9-C10-C11 153°; C10 on C11 equatorial; N17 on C16 equatorial	0.0
2	H21-O1-N2-C3 180°; N2-C3-C4-C5 123°; C6-N7-C8-O9 65°; N7-C8-O9-C10 173°; C8-O9-C10-C11 166°; C10 on C11 equatorial; N17 on C16 equatorial	4.5
3	H21-O1-N2-C3 -180°; N2-C3-C4-C5 -123°; C6-N7-C8-O9 57°; N7-C8-O9-C10 174°; C8-O9-C10-C11 166°; C10 on C11 equatorial; N17 on C16 equatorial	5.7
4	H21-O1-N2-C3 -180°; N2-C3-C4-C5 125°; C6-N7-C8-O9 62°; N7-C8-O9-C10 -176°; C8-O9-C10-C11 104°; C10 on C11 equatorial; N17 on C16 equatorial	9.4
5	H21-O1-N2-C3 180°; N2-C3-C4-C5 -1°; C6-N7-C8-O9 68°; N7-C8-O9-C10 -100°; C8-O9-C10-C11 174°; C10 on C11 equatorial; N17 on C16 equatorial	10.1

## O/N=C\[C@@H]1CCN(CO[C@@H]2[C@H]3CCCC[C@@H]3N[C@@H]2Cl)C1

conformer	shape	energy above the lowest (kJ/mol)
1	H21-O1-N2-C3 179°; N2-C3-C4-C5 -158°; C6-N7-C8-O9 -60°; N7-C8-O9-C10 -177°; C8-O9-C10-C11 -173°; C10 on C11 equatorial; N17 on C16 equatorial	0.0
2	H21-O1-N2-C3 178°; N2-C3-C4-C5 -163°; C6-N7-C8-O9 -78°; N7-C8-O9-C10 -64°; C8-O9-C10-C11 -148°; C10 on C11 equatorial; N17 on C16 equatorial	7.1
3	H21-O1-N2-C3 -179°; N2-C3-C4-C5 -78°; C6-N7-C8-O9 61°; N7-C8-O9-C10 176°; C8-O9-C10-C11 -96°; C10 on C11 equatorial; N17 on C16 equatorial	7.3
4	H21-O1-N2-C3 177°; N2-C3-C4-C5 -163°; C6-N7-C8-O9 -60°; N7-C8-O9-C10 -149°; C8-O9-C10-C11 -84°; C10 on C11 equatorial; N17 on C16 equatorial	10.7

## N#CC[C@@H](O)[C@@H](O)Cc1ccc(F)cc1

conformer	shape	energy above the lowest (kJ/mol)
1	C2-C3-C4-O5 59°; C3-C4-O5-H19 -62°; C3-C4-C6-O7 55°; C4-C6-O7-H21 173°; C4-C6-C8-C9 -179°	0.0
2	C2-C3-C4-O5 -59°; C3-C4-O5-H19 56°; C3-C4-C6-O7 54°; C4-C6-O7-H21 175°; C4-C6-C8-C9 -179°	0.8
3	C2-C3-C4-O5 160°; C3-C4-O5-H19 83°; C3-C4-C6-O7 -63°; C4-C6-O7-H21 -176°; C4-C6-C8-C9 177°; hydrogen bond O5-H···O7 2.17 Å	3.1
4	C2-C3-C4-O5 164°; C3-C4-O5-H19 77°; C3-C4-C6-O7 -54°; C4-C6-O7-H21 -169°; C4-C6-C8-C9 66°	6.9
5	C2-C3-C4-O5 179°; C3-C4-O5-H19 -179°; C3-C4-C6-O7 172°; C4-C6-O7-H21 174°; C4-C6-C8-C9 69°	7.9

## COc1ccc([C@@H]2C=COC2)cc1

conformer	shape	energy above the lowest (kJ/mol)
1	C1-O2-C3-C4 0°; C5-C6-C7-C8 -127°	0.0
2	C1-O2-C3-C4 180°; C5-C6-C7-C8 -129°	0.4